# Computed electron affinities of radicals (gas phase, 298.15 K, from a machine-learned potential, ±0.02 eV)

| radical | anion | electron affinity (eV) |
| --- | --- | --- |
| NCOC(=O)[C](O)O | NCOC(=O)[C-](O)O | 1.149 |
| NCOC(=O)C([O])O | NCOC(=O)C([O-])O | 2.832 |
| C=CC1C[CH]C(=O)C(OC)C1 | C=CC1C[CH-]C(=O)C(OC)C1 | 1.868 |
| C=CC1CCC(=O)[C](OC)C1 | C=CC1CCC(=O)[C-](OC)C1 | 1.420 |